Calculated reaction energies (isolated molecules, 298.15 K, from a machine-learned potential, ±2 kJ/mol)

reaction	type	reaction enthalpy (kJ/mol)
O=CCC=CO + NO -> OC=CCC=NO + O	oxime formation	-53
O=CCC=CO + [H][H] -> O=CCCCO	hydrogenation of the C=C bond	-101
O=CCC=CO + ClCl -> O=CC(Cl)C=CO + Cl	chlorination of a saturated carbon	-109
O=CCC=CO + O -> O=CCCC(O)O	addition of water to the C=C bond	-67
O=C(CO)CCCl + [H][H] -> OCC(O)CCCl	hydrogenation of the C=O bond	-63
O=C(CO)CCCl + CN -> CN=C(CO)CCCl + O	imine formation with methylamine	-4
O=C(CO)CCCl + ClCl -> O=C(CO)CC(Cl)Cl + Cl	chlorination of a saturated carbon	-110
O=C(CO)CCCl + C#N -> N#CC(O)(CO)CCCl	addition of hydrogen cyanide to the carbonyl group	-46